Reaction energies (calculated, isolated molecules, 298.15 K, machine-learned potential, ±3 kJ/mol)

reaction                                                                                                             type                                                            reaction enthalpy (kJ/mol)  Gibbs energy of reaction (kJ/mol)
CC(C)(CCl)c1nnno1 + Cl (hydrogen chloride) → CC(C)(C)c1nnno1 + ClCl (chlorine)                                       reverse of the chlorination of a saturated carbon               113                         110
CC (ethane) + CC(C)c1nnno1 → CC(C)(C)c1nnno1 + C (methane)                                                           reverse of the exchange of groups with methane                  -22                         -16
CC(C)C (isobutane) + Cc1nnno1 → CC(C)(C)c1nnno1 + C (methane)                                                        reverse of the exchange of groups with methane                  -19                         -10
CC (ethane) + CC(C)n1cc(C(=O)n2cnnn2)nn1 → CC(C)(C)n1cc(C(=O)n2cnnn2)nn1 + C (methane)                               reverse of the exchange of groups with methane                  -25                         -18
COC(O)(c1cn(C(C)(C)C)nn1)n1cnnn1 → CC(C)(C)n1cc(C(=O)n2cnnn2)nn1 + CO (methanol)                                     reverse of the addition of methanol to the carbonyl group       37                          -18
CC(C)(C)n1cc(C(=O)n2nnnc2[N+](=O)[O-])nn1 + O (water) → CC(C)(C)n1cc(C(=O)n2cnnn2)nn1 + O[N+](=O)[O-] (nitric acid)  reverse of the nitration of the aromatic ring with nitric acid  54                          46
CC(C)(C)n1cc(C(O)n2cnnn2)nn1 → CC(C)(C)n1cc(C(=O)n2cnnn2)nn1 + [H][H] (hydrogen)                                     reverse of the hydrogenation of the C=O bond                    57                          20
CC(C)(C)n1nncc1Cl + Cl (hydrogen chloride) → CC(C)(C)n1ccnn1 + ClCl (chlorine)                                       reverse of the chlorination of the aromatic ring                97                          94
CC(C)(C)n1cc([N+](=O)[O-])nn1 + O (water) → CC(C)(C)n1ccnn1 + O[N+](=O)[O-] (nitric acid)                            reverse of the nitration of the aromatic ring with nitric acid  107                         101
CC(C)(C)n1cc(Cl)nn1 + Cl (hydrogen chloride) → CC(C)(C)n1ccnn1 + ClCl (chlorine)                                     reverse of the chlorination of the aromatic ring                111                         108
CC(C)(CCl)n1ccnn1 + Cl (hydrogen chloride) → CC(C)(C)n1ccnn1 + ClCl (chlorine)                                       reverse of the chlorination of a saturated carbon               115                         113
CC (ethane) + CC(C)n1cncn1 → CC(C)(C)n1cncn1 + C (methane)                                                           reverse of the exchange of groups with methane                  -23                         -17
CC(C)(C)n1cnc([N+](=O)[O-])n1 + O (water) → CC(C)(C)n1cncn1 + O[N+](=O)[O-] (nitric acid)                            reverse of the nitration of the aromatic ring with nitric acid  91                          85
CC(C)(C)n1ncnc1[N+](=O)[O-] + O (water) → CC(C)(C)n1cncn1 + O[N+](=O)[O-] (nitric acid)                              reverse of the nitration of the aromatic ring with nitric acid  73                          67
CC(C)(C)n1ncnc1Cl + Cl (hydrogen chloride) → CC(C)(C)n1cncn1 + ClCl (chlorine)                                       reverse of the chlorination of the aromatic ring                101                         97